Isomers of C12H11N5O3S2 (calculated, gas phase, 298.15 K, from a machine-learned potential, ±1.3 kJ/mol):

isomer	relative enthalpy (kJ/mol)
C[C@H]1CSc2c1nnc1sc([C@H](NO)Oc3ncon3)cc21	5
C[C@H]1CSc2c1nnc1sc([C@@H](NO)Oc3ncon3)cc21	0